Heats of reaction (computed, isolated molecules, 298.15 K, machine-learned potential, ±3 kJ/mol)

reaction,heat of reaction (kJ/mol),ΔG (kJ/mol),log10 K
O=C(O)CC(CF)=NO + CN → CNC(=O)CC(CF)=NO + O,-34,-30,5.3
O=C(O)CC(CF)=NO + ClCl → O=C(O)CC(=NO)C(F)Cl + Cl,-121,-117,20.6
O=C(O)CC(CF)=NO + C → CCC(=O)O + ON=CCF,25,14,-2.5
O=C(O)CC(CF)=NO + CO → COC(=O)CC(CF)=NO + O,-22,-16,2.8
CC(C)(C)c1coc(O)n1 + ClCl → CC(C)(C)c1nc(O)oc1Cl + Cl,-97,-94,16.5
CC(C)(C)c1coc(O)n1 + C → CC(C)C + Cc1coc(O)n1,21,13,-2.2
CC(C)(C)c1coc(O)n1 + ClCl → CC(C)(CCl)c1coc(O)n1 + Cl,-120,-117,20.6
CC(C)(C)c1coc(O)n1 + O[N+](=O)[O-] → CC(C)(C)c1nc(O)oc1[N+](=O)[O-] + O,-90,-81,14.2